## Computed conformers (isolated molecules, atoms numbered as in the SMILES, hydrogens last, ±0.1 kcal/mol)

### COC(=O)[C@@H]1C[C@H](C#N)OC1=O

| conformer | shape | relative energy (kcal/mol) |
| --- | --- | --- |
| 1 | C1-O2-C3-O4 3°; O2-C3-C5-C6 -152° | 0.00 |
| 2 | C1-O2-C3-O4 4°; O2-C3-C5-C6 115° | 0.46 |
| 3 | C1-O2-C3-O4 -3°; O2-C3-C5-C6 53° | 0.84 |
| 4 | C1-O2-C3-O4 3°; O2-C3-C5-C6 -166° | 0.95 |
| 5 | C1-O2-C3-O4 -2°; O2-C3-C5-C6 -74° | 1.93 |

19
COC(=O)[C@@H]1C[C@H](C#N)OC1=O conformer 1, 0.00 kcal/mol
C 3.50 -0.26 -0.05
O 2.22 0.10 -0.60
C 1.21 -0.01 0.25
O 1.30 -0.34 1.40
C -0.11 0.29 -0.43
C -1.19 0.82 0.49
C -2.45 0.27 -0.17
C -3.54 0.02 0.78
N -4.39 -0.13 1.55
O -2.07 -0.97 -0.78
C -0.72 -1.00 -0.97
O -0.17 -1.92 -1.49
H 3.48 -1.30 0.27
H 3.74 0.38 0.79
H 4.21 -0.12 -0.86
H 0.07 0.94 -1.29
H -1.06 0.39 1.48
H -1.21 1.90 0.57
H -2.82 0.94 -0.95

19
COC(=O)[C@@H]1C[C@H](C#N)OC1=O conformer 2, 0.46 kcal/mol
C -0.78 -2.56 0.79
O -0.31 -1.22 0.97
C -1.08 -0.28 0.43
O -2.14 -0.48 -0.12
C -0.47 1.11 0.53
C -0.14 1.65 -0.86
C 1.28 1.12 -1.06
C 1.29 -0.25 -1.62
N 1.25 -1.31 -2.07
O 1.87 1.11 0.24
C 0.90 1.10 1.21
O 1.16 1.13 2.37
H -1.76 -2.67 1.23
H -0.82 -2.80 -0.27
H -0.05 -3.19 1.30
H -1.15 1.74 1.09
H -0.83 1.31 -1.62
H -0.11 2.74 -0.85
H 1.89 1.76 -1.69

19
COC(=O)[C@@H]1C[C@H](C#N)OC1=O conformer 3, 0.84 kcal/mol
C -2.50 1.46 1.24
O -1.32 0.78 0.77
C -1.10 0.91 -0.54
O -1.82 1.49 -1.30
C 0.20 0.24 -0.93
C 0.35 -1.22 -0.51
C 1.87 -1.34 -0.39
C 2.29 -2.36 0.57
N 2.59 -3.20 1.30
O 2.32 -0.05 0.05
C 1.39 0.90 -0.25
O 1.56 2.05 -0.01
H -2.53 1.27 2.31
H -2.42 2.52 1.04
H -3.38 1.06 0.75
H 0.32 0.37 -2.00
H -0.06 -1.93 -1.23
H -0.11 -1.38 0.46
H 2.33 -1.55 -1.35

19
COC(=O)[C@@H]1C[C@H](C#N)OC1=O conformer 4, 0.95 kcal/mol
C 1.23 -2.97 0.32
O 1.43 -1.60 -0.04
C 0.48 -0.77 0.40
O -0.45 -1.09 1.09
C 0.73 0.65 -0.09
C -0.10 1.68 0.65
C -1.30 1.92 -0.29
C -2.50 1.16 0.08
N -3.48 0.62 0.39
O -0.87 1.52 -1.60
C 0.26 0.76 -1.54
O 0.76 0.29 -2.52
H 0.28 -3.32 -0.08
H 2.05 -3.51 -0.13
H 1.23 -3.08 1.40
H 1.80 0.84 -0.08
H 0.45 2.61 0.75
H -0.42 1.33 1.62
H -1.57 2.97 -0.35

### COC(=O)[C@@H]1C[C@@H](C(C)(C)C)OC1=O

| conformer | shape | relative energy (kcal/mol) |
| --- | --- | --- |
| 1 | C1-O2-C3-O4 3°; O2-C3-C5-C6 -158°; C6-C7-C8-C9 -177° | 0.00 |
| 2 | C1-O2-C3-O4 4°; O2-C3-C5-C6 -151°; C6-C7-C8-C9 174° | 0.44 |
| 3 | C1-O2-C3-O4 -2°; O2-C3-C5-C6 65°; C6-C7-C8-C9 63° | 1.07 |

### COC(=O)[C@@H]1C[C@@H](C(C)=O)C(=O)O1

| conformer | shape | relative energy (kcal/mol) |
| --- | --- | --- |
| 1 | C1-O2-C3-O4 -1°; O2-C3-C5-C6 -99°; C6-C7-C8-C9 -170° | 0.00 |
| 2 | C1-O2-C3-O4 -2°; O2-C3-C5-C6 76°; C6-C7-C8-C9 -169° | 0.61 |
| 3 | C1-O2-C3-O4 -1°; O2-C3-C5-C6 -84°; C6-C7-C8-C9 -169° | 1.10 |
| 4 | C1-O2-C3-O4 -2°; O2-C3-C5-C6 78°; C6-C7-C8-C9 -169° | 1.24 |

### COC(=O)[C@@H]1C[C@H](C(C)=O)C(=O)O1

| conformer | shape | relative energy (kcal/mol) |
| --- | --- | --- |
| 1 | C1-O2-C3-O4 -4°; O2-C3-C5-C6 -87°; C6-C7-C8-C9 -158° | 0.00 |
| 2 | C1-O2-C3-O4 5°; O2-C3-C5-C6 94°; C6-C7-C8-C9 -175° | 0.30 |
| 3 | C1-O2-C3-O4 0°; O2-C3-C5-C6 87°; C6-C7-C8-C9 170° | 2.13 |